## Enthalpies of homolysis, computed (gas phase, 298.15 K, from a machine-learned potential, ±0.02 eV)

### CSCC(=N)C(C)=O

bond: radicals formed; enthalpy of homolysis (eV)
C-S: methyl radical ([CH3]) + CC(=O)C(=N)C[S]; 3.224
C-S: C[S] + [CH2]C(=N)C(C)=O; 2.802
C-C: [CH2]SC + CC(=O)[C]=N; 3.587
C-C: CSC[C]=N + acetyl radical (C[C]=O); 3.594
C-C: CSCC(=N)[C]=O + methyl radical ([CH3]); 3.787
C-H: [CH2]SCC(=N)C(C)=O + hydrogen atom ([H]); 4.097
C-H: CS[CH]C(=N)C(C)=O + hydrogen atom ([H]); 3.620
N-H: CSCC(=[N])C(C)=O + hydrogen atom ([H]); 3.939
C-H: [CH2]C(=O)C(=N)CSC + hydrogen atom ([H]); 4.144

### CP(C)C(Br)CB(O)O

C-P: methyl radical ([CH3]) + C[P]C(Br)CB(O)O; 3.288
C-P: C[P]C + OB(O)C[CH]Br; 3.125
C-Br: CP(C)[CH]CB(O)O + bromine atom ([Br]); 2.874
C-C: CP(C)[CH]Br + [CH2]B(O)O; 3.583
C-B: [CH2]C(Br)P(C)C + O[B]O; 4.469
B-O: CP(C)C(Br)C[B]O + hydroxyl radical ([OH]); 6.536
C-H: [CH2]P(C)C(Br)CB(O)O + hydrogen atom ([H]); 4.299
C-H: CP(C)[C](Br)CB(O)O + hydrogen atom ([H]); 4.049
C-H: CP(C)C(Br)[CH]B(O)O + hydrogen atom ([H]); 4.078
O-H: CP(C)C(Br)CB([O])O + hydrogen atom ([H]); 5.013

### O=C(O)CC(Cl)CC(=O)O

C-O: O=[C]CC(Cl)CC(=O)O + hydroxyl radical ([OH]); 4.762
C-C: O=[C]O + [CH2]C(Cl)CC(=O)O; 3.992
C-C: [CH2]C(=O)O + O=C(O)C[CH]Cl; 3.645
C-Cl: O=C(O)C[CH]CC(=O)O + chlorine atom ([Cl]); 3.638
O-H: [O]C(=O)CC(Cl)CC(=O)O + hydrogen atom ([H]); 4.790
C-H: O=C(O)[CH]C(Cl)CC(=O)O + hydrogen atom ([H]); 4.166
C-H: O=C(O)C[C](Cl)CC(=O)O + hydrogen atom ([H]); 4.192

### CCC(C)CC(=O)OC

C-C: methyl radical ([CH3]) + [CH2]C(C)CC(=O)OC; 3.870
C-C: ethyl radical ([CH2]C) + C[CH]CC(=O)OC; 3.788
C-C: CC[CH]CC(=O)OC + methyl radical ([CH3]); 3.833
C-C: C[CH]CC + [CH2]C(=O)OC; 3.657
C-C: [CH2]C(C)CC + CO[C]=O; 4.080
C-O: CCC(C)C[C]=O + methoxy radical (C[O]); 4.347
C-O: CCC(C)CC([O])=O + methyl radical ([CH3]); 3.784
C-H: [CH2]CC(C)CC(=O)OC + hydrogen atom ([H]); 4.378
C-H: C[CH]C(C)CC(=O)OC + hydrogen atom ([H]); 4.284
C-H: CC[C](C)CC(=O)OC + hydrogen atom ([H]); 4.220
C-H: [CH2]C(CC)CC(=O)OC + hydrogen atom ([H]); 4.407
C-H: CCC(C)[CH]C(=O)OC + hydrogen atom ([H]); 4.068
C-H: [CH2]OC(=O)CC(C)CC + hydrogen atom ([H]); 4.306

### CC(C)c1cccc(OCCN)c1

C-C: methyl radical ([CH3]) + C[CH]c1cccc(OCCN)c1; 3.314
C-C: isopropyl radical (C[CH]C) + NCCOc1c[c]ccc1; 4.359
C-O: CC(C)c1c[c]ccc1 + NCC[O]; 4.418
C-O: CC(C)c1cccc([O])c1 + [CH2]CN; 2.946
C-C: [CH2]Oc1cccc(C(C)C)c1 + [CH2]N; 3.535
C-N: [CH2]COc1cccc(C(C)C)c1 + amino radical ([NH2]); 3.782
C-H: [CH2]C(C)c1cccc(OCCN)c1 + hydrogen atom ([H]); 4.402
C-H: C[C](C)c1cccc(OCCN)c1 + hydrogen atom ([H]); 3.770
C-H: CC(C)c1[c]ccc(OCCN)c1 + hydrogen atom ([H]); 4.899
C-H: CC(C)c1c[c]cc(OCCN)c1 + hydrogen atom ([H]); 4.865
C-H: CC(C)c1cc[c]c(OCCN)c1 + hydrogen atom ([H]); 4.898
C-H: CC(C)c1cccc(O[CH]CN)c1 + hydrogen atom ([H]); 4.188
C-H: CC(C)c1cccc(OC[CH]N)c1 + hydrogen atom ([H]); 3.996
N-H: CC(C)c1cccc(OCC[NH])c1 + hydrogen atom ([H]); 4.374
C-H: CC(C)c1[c]c(OCCN)ccc1 + hydrogen atom ([H]); 4.853